# Enthalpies of homolysis, computed (gas phase, 298.15 K, machine-learned potential, ±2 kJ/mol)

## C#Cc1ncc(S)cn1

{"bond": "C-C", "radicals_formed": "[C]#C + Sc1cn[c]nc1", "enthalpy_of_homolysis_kj_per_mol": 560}
{"bond": "C-S", "radicals_formed": "C#Cc1nc[c]cn1 + [SH] (sulfanyl radical)", "enthalpy_of_homolysis_kj_per_mol": 372}
{"bond": "C-H", "radicals_formed": "[C]#Cc1ncc(S)cn1 + [H] (hydrogen atom)", "enthalpy_of_homolysis_kj_per_mol": 560}
{"bond": "C-H", "radicals_formed": "C#Cc1n[c]c(S)cn1 + [H] (hydrogen atom)", "enthalpy_of_homolysis_kj_per_mol": 445}
{"bond": "S-H", "radicals_formed": "C#Cc1ncc([S])cn1 + [H] (hydrogen atom)", "enthalpy_of_homolysis_kj_per_mol": 337}

## O=C(O)CN=CCO

{"bond": "C-O", "radicals_formed": "O=[C]CN=CCO + [OH] (hydroxyl radical)", "enthalpy_of_homolysis_kj_per_mol": 456}
{"bond": "C-C", "radicals_formed": "O=[C]O + [CH2]N=CCO", "enthalpy_of_homolysis_kj_per_mol": 331}
{"bond": "C-N", "radicals_formed": "[CH2]C(=O)O + [N]=CCO", "enthalpy_of_homolysis_kj_per_mol": 301}
{"bond": "C-C", "radicals_formed": "[CH]=NCC(=O)O + [CH2]O", "enthalpy_of_homolysis_kj_per_mol": 375}
{"bond": "C-O", "radicals_formed": "[CH2]C=NCC(=O)O + [OH] (hydroxyl radical)", "enthalpy_of_homolysis_kj_per_mol": 348}
{"bond": "O-H", "radicals_formed": "[O]C(=O)CN=CCO + [H] (hydrogen atom)", "enthalpy_of_homolysis_kj_per_mol": 461}
{"bond": "C-H", "radicals_formed": "O=C(O)[CH]N=CCO + [H] (hydrogen atom)", "enthalpy_of_homolysis_kj_per_mol": 360}
{"bond": "C-H", "radicals_formed": "O=C(O)CN=[C]CO + [H] (hydrogen atom)", "enthalpy_of_homolysis_kj_per_mol": 415}
{"bond": "C-H", "radicals_formed": "O=C(O)CN=C[CH]O + [H] (hydrogen atom)", "enthalpy_of_homolysis_kj_per_mol": 329}
{"bond": "O-H", "radicals_formed": "[O]CC=NCC(=O)O + [H] (hydrogen atom)", "enthalpy_of_homolysis_kj_per_mol": 453}